Conformers of CC(=O)O[C@@](O)(C#N)Cc1ccncc1 (calculated, gas phase, atoms numbered as in the SMILES, hydrogens last, machine-learned potential, ±0.4 kJ/mol)

conformer	shape	energy above the lowest (kJ/mol)
1	C1-C2-O4-C5 -177°; C2-O4-C5-O6 -59°; O4-C5-O6-H19 65°; O4-C5-C9-C10 -58°; C5-C9-C10-C11 90°; hydrogen bond O6-H···O3 2.03 Å	0.0
2	C1-C2-O4-C5 -178°; C2-O4-C5-O6 -56°; O4-C5-O6-H19 63°; O4-C5-C9-C10 61°; C5-C9-C10-C11 84°; hydrogen bond O6-H···O3 2.00 Å	1.3
3	C1-C2-O4-C5 177°; C2-O4-C5-O6 58°; O4-C5-O6-H19 -66°; O4-C5-C9-C10 -44°; C5-C9-C10-C11 99°; hydrogen bond O6-H···O3 2.06 Å	9.7